Isomers, calculated (isolated molecules, 298.15 K)

C6H10BrNO2 (±0.2 kcal/mol)

isomer,ΔH relative to the lowest isomer listed (kcal/mol)
O=[N+]([O-])[C@H]1CCCC[C@@H]1Br,0.0
O=[N+]([O-])[C@H]1CCCC[C@H]1Br,0.9

C11H11ClO2 (±0.2 kcal/mol)

isomer,ΔH relative to the lowest isomer listed (kcal/mol)
CC(=O)O/C=C\Cc1ccc(Cl)cc1,0.0
CC(=O)O/C=C/Cc1ccc(Cl)cc1,0.3

C8H17N (±0.19 kcal/mol)

isomer,ΔH relative to the lowest isomer listed (kcal/mol)
CC[C@H]1CC[C@@H](CN)C1,0.0
CC[C@H]1CC[C@H](CN)C1,0.1

C5H12N2O2Si (±0.5 kcal/mol)

isomer,ΔH relative to the lowest isomer listed (kcal/mol)
CC(=O)CNC(=O)[C@H](N)[SiH3],0.0
CC(=O)NCC(=N)OC[SiH3],8.2
N[C@H]([SiH3])C(=O)NC[C@@H]1CO1,29.0
C[Si](C)(C)C/N=C/[N+](=O)[O-],55.5